Calculated reaction enthalpies from bond strengths (gas phase, 298.15 K, bond dissociation enthalpies in kJ/mol, from a machine-learned potential, ±2 kJ/mol)

C[Si](C)(C)C=CC1CC1 + Cl -> ClC1CC1 + C=C[Si](C)(C)C: ΔH 46.6 kJ/mol
  broken: C-C in C[Si](C)(C)C=CC1CC1 447.0, Cl-H in Cl 431.1
  formed: C-Cl in ClC1CC1 383.8, C-H in C=C[Si](C)(C)C 447.7